# Calculated conformers of C=C/C=C(/C(=O)C(C)C)[Si](C)(C)C (isolated molecules, atoms numbered as in the SMILES, hydrogens last, ±0.1 kcal/mol)

conformer	shape	ΔE (kcal/mol)
1	C1-C2-C3-C4 -179°; C3-C4-C5-O6 -130°; C4-C5-C7-C8 70°; C3-C4-Si10-C11 -171°	0.00
2	C1-C2-C3-C4 179°; C3-C4-C5-O6 139°; C4-C5-C7-C8 -119°; C3-C4-Si10-C11 -71°	0.64
3	C1-C2-C3-C4 -180°; C3-C4-C5-O6 61°; C4-C5-C7-C8 90°; C3-C4-Si10-C11 -169°	1.69
4	C1-C2-C3-C4 180°; C3-C4-C5-O6 -117°; C4-C5-C7-C8 29°; C3-C4-Si10-C11 -175°	2.84